Bond dissociation enthalpies, computed (gas phase, 298.15 K, some bonds left out, ±2 kJ/mol)

C#CC=C=Cc1ccc(F)cc1

bond: radicals formed, bond dissociation enthalpy (kJ/mol)
C-H: C#C[C]=C=Cc1ccc(F)cc1 + [H], 324.1
C-H: C#CC=C=[C]c1ccc(F)cc1 + [H], 341.4
C-C: [CH]=C=CC#C + Fc1cc[c]cc1, 381.8
C-C: [C]#C + [CH]=C=Cc1ccc(F)cc1, 455.3
C-H: C#CC=C=Cc1[c]cc(F)cc1 + [H], 476.4
C-H: C#CC=C=Cc1c[c]c(F)cc1 + [H], 481.7
C-F: C#CC=C=Cc1cc[c]cc1 + [F], 529.7
C-H: [C]#CC=C=Cc1ccc(F)cc1 + [H], 547.2

CCC1CN(OC)CCO1

C-O: CCC1CN([O])CCO1 + [CH3], 228.8
N-O: CCC1C[N]CCO1 + C[O], 230.1
C-C: [CH2]C + CON1C[CH]OCC1, 371.3
C-C: [CH3] + [CH2]C1CN(OC)CCO1, 380.2
C-H: CCC1CN(OC)[CH]CO1 + [H], 402.4
C-H: CC[C]1CN(OC)CCO1 + [H], 402.6
C-H: CCC1[CH]N(OC)CCO1 + [H], 402.6
C-H: [CH2]ON1CCOC(CC)C1 + [H], 404.0
C-H: CCC1CN(OC)C[CH]O1 + [H], 406.4
C-H: C[CH]C1CN(OC)CCO1 + [H], 419.0
C-H: [CH2]CC1CN(OC)CCO1 + [H], 426.8

C=CNC(C=C)C=O

C-N: C=C[NH] + C=C[CH]C=O, 223.4
C-C: C=C[CH]NC=C + [CH]=O, 260.5
C-H: C=CN[C](C=C)C=O + [H], 287.8
C-C: C=CN[CH]C=O + [CH]=C, 315.1
N-H: C=C[N]C(C=C)C=O + [H], 368.0
C-H: C=CNC([C]=O)C=C + [H], 382.2
C-N: [CH]=C + C=CC([NH])C=O, 426.9
C-H: C=[C]NC(C=C)C=O + [H], 452.3
C-H: C=[C]C(C=O)NC=C + [H], 457.8
C-H: [CH]=CC(C=O)NC=C + [H], 466.0
C-H: [CH]=CNC(C=C)C=O + [H], 478.1

CC(C)(C)COC(=O)C(N)C=O

C-C: CC(C)(C)COC(=O)[CH]N + [CH]=O, 266.5
C-C: CC(C)(C)CO[C]=O + N[CH]C=O, 281.0
C-H: CC(C)(C)COC(=O)[C](N)C=O + [H], 287.0
C-N: CC(C)(C)COC(=O)[CH]C=O + [NH2], 326.2
C-C: [CH3] + C[C](C)COC(=O)C(N)C=O, 368.5
C-C: C[C](C)C + [CH2]OC(=O)C(N)C=O, 370.9
C-H: CC(C)(C)COC(=O)C(N)[C]=O + [H], 378.7
C-H: CC(C)(C)[CH]OC(=O)C(N)C=O + [H], 415.8
C-O: CC(C)(C)C[O] + NC([C]=O)C=O, 419.7
C-H: [CH2]C(C)(C)COC(=O)C(N)C=O + [H], 429.8
N-H: CC(C)(C)COC(=O)C([NH])C=O + [H], 434.5

CC(=O)Oc1ccc2cccc(C(C)(C)C)c2c1

C-O: C[C]=O + CC(C)(C)c1cccc2ccc([O])cc12, 307.3
C-C: C[C](C)c1cccc2ccc(OC(C)=O)cc12 + [CH3], 309.1
C-C: [CH3] + CC(C)(C)c1cccc2ccc(O[C]=O)cc12, 389.3
C-C: CC(=O)Oc1ccc2ccc[c]c2c1 + C[C](C)C, 393.2
C-H: [CH2]C(=O)Oc1ccc2cccc(C(C)(C)C)c2c1 + [H], 411.5
C-H: [CH2]C(C)(C)c1cccc2ccc(OC(C)=O)cc12 + [H], 415.9
C-O: CC([O])=O + CC(C)(C)c1cccc2cc[c]cc12, 420.2
C-H: CC(=O)Oc1[c]c2c(C(C)(C)C)cccc2cc1 + [H], 452.8
C-H: CC(=O)Oc1ccc2cc[c]c(C(C)(C)C)c2c1 + [H], 460.3
C-H: CC(=O)Oc1ccc2c[c]cc(C(C)(C)C)c2c1 + [H], 471.1
C-H: CC(=O)Oc1c[c]c2cccc(C(C)(C)C)c2c1 + [H], 473.4
C-H: CC(=O)Oc1ccc2[c]ccc(C(C)(C)C)c2c1 + [H], 473.9
C-H: CC(=O)Oc1[c]cc2cccc(C(C)(C)C)c2c1 + [H], 479.2

O=C(O)c1ccc(S)nn1

C-S: O=C(O)c1cc[c]nn1 + [SH], 365.5
S-H: O=C(O)c1ccc([S])nn1 + [H], 370.7
C-C: O=[C]O + Sc1cc[c]nn1, 434.2
C-H: O=C(O)c1c[c]c(S)nn1 + [H], 471.6
C-O: O=[C]c1ccc(S)nn1 + [OH], 472.4
O-H: [O]C(=O)c1ccc(S)nn1 + [H], 475.2
C-H: O=C(O)c1[c]cc(S)nn1 + [H], 480.8

C=CCC1CC(=O)NC1=O

C-C: [CH2]C=C + O=C1[CH]CC(=O)N1, 294.0
C-H: C=C[CH]C1CC(=O)NC1=O + [H], 365.1
C-H: C=CC[C]1CC(=O)NC1=O + [H], 382.0
C-H: C=CCC1[CH]C(=O)NC1=O + [H], 399.7
C-C: [CH]=C + [CH2]C1CC(=O)NC1=O, 425.1
C-H: C=[C]CC1CC(=O)NC1=O + [H], 453.6
C-H: [CH]=CCC1CC(=O)NC1=O + [H], 464.9
N-H: C=CCC1CC(=O)[N]C1=O + [H], 512.3